Bond lengths and angles of C=CNCC1(N(C)C)CCCCC1 (calculated, gas phase, atoms numbered as in the SMILES, hydrogens last):

| bond | length (Å) |
| --- | --- |
| C1=C2 | 1.342 |
| C2-N3 | 1.377 |
| N3-C4 | 1.439 |
| C4-C5 | 1.537 |
| C5-N6 | 1.486 |
| N6-C7 | 1.455 |
| N6-C8 | 1.457 |
| C5-C9 | 1.537 |
| C9-C10 | 1.529 |
| C10-C11 | 1.524 |
| C11-C12 | 1.525 |
| C12-C13 | 1.526 |
| C13-C5 | 1.536 |
| C1-H14 | 1.078 |
| C1-H15 | 1.079 |
| C2-H16 | 1.083 |
| N3-H17 | 1.009 |
| C4-H18 | 1.099 |
| C4-H19 | 1.089 |
| C7-H20 | 1.086 |
| C7-H21 | 1.089 |
| C7-H22 | 1.099 |
| C8-H23 | 1.087 |
| C8-H24 | 1.089 |
| C8-H25 | 1.098 |
| C9-H26 | 1.091 |
| C9-H27 | 1.094 |
| C10-H28 | 1.093 |
| C10-H29 | 1.091 |
| C11-H30 | 1.091 |
| C11-H31 | 1.095 |
| C12-H32 | 1.092 |
| C12-H33 | 1.091 |
| C13-H34 | 1.091 |
| C13-H35 | 1.091 |

| angle | value (degrees) |
| --- | --- |
| C1-C2-N3 | 126.5 |
| C2-N3-C4 | 119.2 |
| N3-C4-C5 | 110.6 |
| C4-C5-N6 | 106.9 |
| C4-C5-C9 | 109.2 |
| C4-C5-C13 | 109.7 |
| N6-C5-C9 | 113.1 |
| N6-C5-C13 | 109.2 |
| C9-C5-C13 | 108.8 |
| C5-N6-C7 | 115.7 |
| C5-N6-C8 | 113.7 |
| C7-N6-C8 | 108.9 |
| C5-C9-C10 | 113.1 |
| C9-C10-C11 | 111.5 |